# Vibrations, computed (isolated molecules, harmonic)

## CN(C)COC(=O)CCF, C6H12FNO2

Harmonic vibrations (cm^-1): 21, 47, 85, 107, 119, 211, 232, 245, 271, 294, 369, 401, 459, 475, 560, 650, 700, 842, 861, 880, 894, 1018, 1062, 1070, 1078, 1105, 1114, 1127, 1190, 1210, 1248, 1271, 1285, 1357, 1380, 1388, 1422, 1429, 1449, 1466, 1470, 1488, 1501, 1509, 1515, 1516, 1533, 1788, 2987, 2994, 3065, 3079, 3084, 3088, 3103, 3126, 3131, 3140, 3145, 3174
Zero-point energy: 489.4 kJ/mol
Entropy at 298.15 K (vibrations below 60 cm^-1 counted as 60): 439.2 J/(mol K)
Rotational constants (GHz): 2.103, 0.790, 0.719

## C=CC/C=C/C=C\C=C/F, C9H11F

Harmonic vibrations (cm^-1): 30, 55, 63, 107, 121, 175, 184, 267, 324, 372, 398, 483, 546, 582, 668, 749, 768, 800, 853, 903, 917, 937, 945, 974, 983, 1012, 1020, 1072, 1083, 1135, 1183, 1236, 1250, 1275, 1296, 1320, 1336, 1338, 1388, 1456, 1470, 1481, 1624, 1686, 1697, 1702, 3027, 3074, 3139, 3142, 3154, 3155, 3162, 3193, 3207, 3236, 3236
Zero-point energy: 454.5 kJ/mol
Entropy at 298.15 K (vibrations below 60 cm^-1 counted as 60): 438.8 J/(mol K)
Rotational constants (GHz): 6.248, 0.337, 0.329

## C=CC/C=C/C=C\C=C\F, C9H11F

Harmonic vibrations (cm^-1): 31, 59, 92, 109, 120, 173, 211, 243, 300, 372, 378, 468, 506, 530, 631, 685, 772, 839, 852, 903, 927, 937, 947, 975, 1008, 1020, 1052, 1072, 1134, 1147, 1184, 1235, 1263, 1270, 1296, 1320, 1332, 1338, 1349, 1454, 1457, 1480, 1630, 1687, 1698, 1706, 3027, 3074, 3139, 3142, 3152, 3155, 3160, 3173, 3202, 3213, 3237
Zero-point energy: 453.8 kJ/mol
Entropy at 298.15 K (vibrations below 60 cm^-1 counted as 60): 439.0 J/(mol K)
Rotational constants (GHz): 4.189, 0.345, 0.327